## Computed isomers of C9H18O2S (isolated molecules, 298.15 K, from a machine-learned potential, ±0.2 kcal/mol)

isomer	enthalpy above the lowest of these (kcal/mol)
C[C@@H]1CCCCC[C@H]1S(C)(=O)=O	0.0
C[C@@H]1CCCCC[C@@H]1S(C)(=O)=O	0.5